# Reaction enthalpies from bond strengths (computed, gas phase, 298.15 K, bond dissociation enthalpies in kcal/mol, ±0.4 kcal/mol)

C=CCPC + Cl (hydrogen chloride) → C=CCPCl + C (methane); broken P-C in C=CCPC 73.9, Cl-H in Cl (hydrogen chloride) 103.0; formed P-Cl in C=CCPCl 82.4, C-H in C (methane) 104.7; ΔH 176.9 - 187.1 = -10.2 kcal/mol

C=CCPC(C)C + C (methane) → CC(C)C (isobutane) + C=CCP; broken C-P in C=CCPC(C)C 70.4, C-H in C (methane) 104.7; formed C-C in CC(C)C (isobutane) 88.2, P-H in C=CCP 81.6; ΔH 175.1 - 169.8 = 5.3 kcal/mol